Bond dissociation enthalpy by substituent, computed (gas phase, 298.15 K, from a machine-learned potential, ±0.4 kcal/mol):

| substituent | molecule | product | bond dissociation enthalpy (kcal/mol) |
| --- | --- | --- | --- |
| formyl | CSc1cscc1C=O | CSc1[c]scc1C=O + [H] | 117.3 |
| bromo | CSc1cscc1Br | CSc1[c]scc1Br + [H] | 117.5 |
| H | CSc1ccsc1 | CSc1[c]scc1 + [H] | 117.5 |
| tert-butyl | CSc1cscc1C(C)(C)C | CSc1[c]scc1C(C)(C)C + [H] | 117.8 |
| ethyl | CCc1cscc1SC | CCc1cs[c]c1SC + [H] | 118.2 |
| mercapto | CSc1cscc1S | CSc1[c]scc1S + [H] | 118.2 |
| phenyl | CSc1cscc1-c1ccccc1 | CSc1[c]scc1-c1ccccc1 + [H] | 118.3 |
| methyl | CSc1cscc1C | CSc1[c]scc1C + [H] | 118.3 |
| cyclopropyl | CSc1cscc1C1CC1 | CSc1[c]scc1C1CC1 + [H] | 118.3 |
| hydroxy | CSc1cscc1O | CSc1[c]scc1O + [H] | 118.3 |
| isopropyl | CSc1cscc1C(C)C | CSc1[c]scc1C(C)C + [H] | 118.3 |
| methoxy | COc1cscc1SC | COc1cs[c]c1SC + [H] | 118.4 |
| amino | CSc1cscc1N | CSc1[c]scc1N + [H] | 118.4 |
| vinyl | C=Cc1cscc1SC | C=Cc1cs[c]c1SC + [H] | 118.6 |
| methylsulfonyl | CSc1cscc1S(C)(=O)=O | CSc1[c]scc1S(C)(=O)=O + [H] | 118.6 |
| fluoro | CSc1cscc1F | CSc1[c]scc1F + [H] | 118.7 |
| nitro | CSc1cscc1[N+](=O)[O-] | CSc1[c]scc1[N+](=O)[O-] + [H] | 118.9 |
| carboxy | CSc1cscc1C(=O)O | CSc1[c]scc1C(=O)O + [H] | 118.9 |
| trifluoromethyl | CSc1cscc1C(F)(F)F | CSc1[c]scc1C(F)(F)F + [H] | 118.9 |
| cyano | CSc1cscc1C#N | CSc1[c]scc1C#N + [H] | 119.2 |